## Calculated conformers (isolated molecules, atoms numbered as in the SMILES, hydrogens last, from a machine-learned potential, ±0.004 eV)

### CCC(=O)CCC(=O)C(=O)OC

{"conformer": "1", "shape": "C1-C2-C3-O4 6°; C2-C3-C5-C6 -162°; C3-C5-C6-C7 66°; C5-C6-C7-O8 6°; C6-C7-C9-O10 -7°", "energy_above_the_lowest_ev": 0.000}
{"conformer": "2", "shape": "C1-C2-C3-O4 4°; C2-C3-C5-C6 -172°; C3-C5-C6-C7 67°; C5-C6-C7-O8 15°; C6-C7-C9-O10 -11°", "energy_above_the_lowest_ev": 0.003}
{"conformer": "3", "shape": "C1-C2-C3-O4 0°; C2-C3-C5-C6 180°; C3-C5-C6-C7 63°; C5-C6-C7-O8 33°; C6-C7-C9-O10 -14°", "energy_above_the_lowest_ev": 0.008}
{"conformer": "4", "shape": "C1-C2-C3-O4 -90°; C2-C3-C5-C6 -166°; C3-C5-C6-C7 66°; C5-C6-C7-O8 12°; C6-C7-C9-O10 -12°", "energy_above_the_lowest_ev": 0.036}
{"conformer": "5", "shape": "C1-C2-C3-O4 -127°; C2-C3-C5-C6 162°; C3-C5-C6-C7 -65°; C5-C6-C7-O8 -11°; C6-C7-C9-O10 8°", "energy_above_the_lowest_ev": 0.057}

### CCC(=O)CCC(=O)C(F)(F)F

{"conformer": "1", "shape": "C1-C2-C3-O4 -5°; C2-C3-C5-C6 164°; C3-C5-C6-C7 -66°; C5-C6-C7-O8 -9°; C6-C7-C9-F10 59°", "energy_above_the_lowest_ev": 0.000}
{"conformer": "2", "shape": "C1-C2-C3-O4 7°; C2-C3-C5-C6 -159°; C3-C5-C6-C7 66°; C5-C6-C7-O8 6°; C6-C7-C9-F10 -59°", "energy_above_the_lowest_ev": 0.000}
{"conformer": "3", "shape": "C1-C2-C3-O4 88°; C2-C3-C5-C6 165°; C3-C5-C6-C7 -66°; C5-C6-C7-O8 -13°; C6-C7-C9-F10 57°", "energy_above_the_lowest_ev": 0.036}
{"conformer": "4", "shape": "C1-C2-C3-O4 1°; C2-C3-C5-C6 -180°; C3-C5-C6-C7 180°; C5-C6-C7-O8 0°; C6-C7-C9-F10 60°", "energy_above_the_lowest_ev": 0.050}

### CCC(=O)CCC(=O)C(F)F

{"conformer": "1", "shape": "C1-C2-C3-O4 -8°; C2-C3-C5-C6 162°; C3-C5-C6-C7 -67°; C5-C6-C7-O8 -5°; C6-C7-C9-F10 63°", "energy_above_the_lowest_ev": 0.000}
{"conformer": "2", "shape": "C1-C2-C3-O4 -1°; C2-C3-C5-C6 -179°; C3-C5-C6-C7 -62°; C5-C6-C7-O8 -40°; C6-C7-C9-F10 165°", "energy_above_the_lowest_ev": 0.013}
{"conformer": "3", "shape": "C1-C2-C3-O4 87°; C2-C3-C5-C6 163°; C3-C5-C6-C7 -69°; C5-C6-C7-O8 -4°; C6-C7-C9-F10 -53°", "energy_above_the_lowest_ev": 0.037}
{"conformer": "4", "shape": "C1-C2-C3-O4 126°; C2-C3-C5-C6 -160°; C3-C5-C6-C7 67°; C5-C6-C7-O8 3°; C6-C7-C9-F10 -67°", "energy_above_the_lowest_ev": 0.056}
{"conformer": "5", "shape": "C1-C2-C3-O4 87°; C2-C3-C5-C6 173°; C3-C5-C6-C7 63°; C5-C6-C7-O8 43°; C6-C7-C9-F10 -47°", "energy_above_the_lowest_ev": 0.061}

### CCC(=O)CCC(=O)CC

{"conformer": "1", "shape": "C1-C2-C3-O4 6°; C2-C3-C5-C6 -163°; C3-C5-C6-C7 64°; C5-C6-C7-O8 18°; C6-C7-C9-C10 -173°", "energy_above_the_lowest_ev": 0.000}
{"conformer": "2", "shape": "C1-C2-C3-O4 -4°; C2-C3-C5-C6 149°; C3-C5-C6-C7 -64°; C5-C6-C7-O8 -5°; C6-C7-C9-C10 179°", "energy_above_the_lowest_ev": 0.002}
{"conformer": "3", "shape": "C1-C2-C3-O4 6°; C2-C3-C5-C6 -158°; C3-C5-C6-C7 63°; C5-C6-C7-O8 16°; C6-C7-C9-C10 88°", "energy_above_the_lowest_ev": 0.032}
{"conformer": "4", "shape": "C1-C2-C3-O4 -127°; C2-C3-C5-C6 161°; C3-C5-C6-C7 -64°; C5-C6-C7-O8 -16°; C6-C7-C9-C10 174°", "energy_above_the_lowest_ev": 0.056}
{"conformer": "5", "shape": "C1-C2-C3-O4 1°; C2-C3-C5-C6 180°; C3-C5-C6-C7 180°; C5-C6-C7-O8 0°; C6-C7-C9-C10 -180°", "energy_above_the_lowest_ev": 0.066}